Computed bond dissociation enthalpies (isolated molecules, 298.15 K, machine-learned potential, ±0.02 eV)

Cc1ncnc(NO)n1:

{"bond": "C-C", "radicals_formed": "[CH3] (methyl radical) + ONc1n[c]ncn1", "bond_dissociation_enthalpy_ev": 4.486}
{"bond": "C-N", "radicals_formed": "Cc1n[c]ncn1 + [NH]O", "bond_dissociation_enthalpy_ev": 3.898}
{"bond": "N-O", "radicals_formed": "Cc1ncnc([NH])n1 + [OH] (hydroxyl radical)", "bond_dissociation_enthalpy_ev": 2.806}
{"bond": "C-H", "radicals_formed": "[CH2]c1ncnc(NO)n1 + [H] (hydrogen atom)", "bond_dissociation_enthalpy_ev": 4.088}
{"bond": "C-H", "radicals_formed": "Cc1n[c]nc(NO)n1 + [H] (hydrogen atom)", "bond_dissociation_enthalpy_ev": 4.681}
{"bond": "N-H", "radicals_formed": "Cc1ncnc([N]O)n1 + [H] (hydrogen atom)", "bond_dissociation_enthalpy_ev": 3.606}
{"bond": "O-H", "radicals_formed": "Cc1ncnc(N[O])n1 + [H] (hydrogen atom)", "bond_dissociation_enthalpy_ev": 3.401}

Cc1ncncc1C(C)(C)C:

{"bond": "C-C", "radicals_formed": "[CH3] (methyl radical) + CC(C)(C)c1[c]ncnc1", "bond_dissociation_enthalpy_ev": 4.069}
{"bond": "C-C", "radicals_formed": "Cc1[c]cncn1 + C[C](C)C (tert-butyl radical)", "bond_dissociation_enthalpy_ev": 4.140}
{"bond": "C-C", "radicals_formed": "C[C](C)c1cncnc1C + [CH3] (methyl radical)", "bond_dissociation_enthalpy_ev": 3.287}
{"bond": "C-H", "radicals_formed": "[CH2]c1ncncc1C(C)(C)C + [H] (hydrogen atom)", "bond_dissociation_enthalpy_ev": 3.968}
{"bond": "C-H", "radicals_formed": "Cc1n[c]ncc1C(C)(C)C + [H] (hydrogen atom)", "bond_dissociation_enthalpy_ev": 4.712}
{"bond": "C-H", "radicals_formed": "Cc1ncn[c]c1C(C)(C)C + [H] (hydrogen atom)", "bond_dissociation_enthalpy_ev": 4.532}
{"bond": "C-H", "radicals_formed": "[CH2]C(C)(C)c1cncnc1C + [H] (hydrogen atom)", "bond_dissociation_enthalpy_ev": 4.359}

Cc1ncncc1Cl:

{"bond": "C-C", "radicals_formed": "[CH3] (methyl radical) + Clc1[c]ncnc1", "bond_dissociation_enthalpy_ev": 4.436}
{"bond": "C-Cl", "radicals_formed": "Cc1[c]cncn1 + [Cl] (chlorine atom)", "bond_dissociation_enthalpy_ev": 4.205}
{"bond": "C-H", "radicals_formed": "[CH2]c1ncncc1Cl + [H] (hydrogen atom)", "bond_dissociation_enthalpy_ev": 3.998}
{"bond": "C-H", "radicals_formed": "Cc1n[c]ncc1Cl + [H] (hydrogen atom)", "bond_dissociation_enthalpy_ev": 4.750}
{"bond": "C-H", "radicals_formed": "Cc1ncn[c]c1Cl + [H] (hydrogen atom)", "bond_dissociation_enthalpy_ev": 4.690}

Cc1ncncn1:

{"bond": "C-C", "radicals_formed": "[CH3] (methyl radical) + [c]1ncncn1", "bond_dissociation_enthalpy_ev": 4.470}
{"bond": "C-H", "radicals_formed": "[CH2]c1ncncn1 + [H] (hydrogen atom)", "bond_dissociation_enthalpy_ev": 4.059}
{"bond": "C-H", "radicals_formed": "Cc1n[c]ncn1 + [H] (hydrogen atom)", "bond_dissociation_enthalpy_ev": 4.673}